Distorted molecules: calculated positions (Å), relaxed positions (Å), forces (eV/Å, ±0.009) and work on the way back, half of force times distance (eV); atoms in the order of the SMILES, hydrogens last

**Br/C=C/Cc1ccncc1**

atom x y z x0 y0 z0 Fx Fy Fz work
Br1 -1.314 -3.989 0.329 -1.294 -3.993 0.323 -0.137 -0.363 -0.059 0.000
C2 -0.658 -2.240 0.375 -0.661 -2.219 0.364 0.741 1.117 0.497 0.008
C3 -0.043 -1.754 1.486 -0.112 -1.690 1.450 -1.380 2.397 -2.891 0.176
C4 0.423 -0.177 1.525 0.409 -0.279 1.536 0.288 -4.911 -0.754 0.244
C5 0.294 0.505 0.250 0.264 0.506 0.265 -4.069 1.076 2.018 0.077
C6 1.185 0.486 -0.719 1.257 0.493 -0.710 4.856 -0.905 -2.010 0.163
C7 1.086 1.254 -1.877 1.064 1.210 -1.885 -0.004 -1.172 0.729 0.023
N8 0.010 1.956 -2.099 -0.033 1.923 -2.148 -1.562 1.378 -1.078 0.037
C9 -1.004 1.957 -1.223 -0.983 1.929 -1.209 -0.483 -0.657 2.368 0.021
C10 -0.902 1.228 0.043 -0.883 1.246 -0.004 -0.910 1.499 -2.020 0.052
H11 -0.825 -1.684 -0.573 -0.794 -1.695 -0.571 0.280 -0.467 0.962 0.008
H12 -0.062 -2.340 2.360 -0.021 -2.294 2.345 0.419 -0.429 1.051 -0.009
H13 1.421 -0.348 1.799 1.461 -0.318 1.826 1.650 0.479 0.451 0.046
H14 -0.084 0.240 2.315 -0.114 0.233 2.347 -1.222 1.244 1.648 0.040
H15 2.154 -0.082 -0.572 2.170 -0.066 -0.559 -1.236 0.574 -0.128 -0.006
H16 1.877 1.196 -2.623 1.827 1.213 -2.652 -0.273 0.324 0.088 0.008
H17 -1.947 2.577 -1.415 -1.868 2.512 -1.433 1.656 -0.954 -0.013 0.097
H18 -1.769 1.290 0.771 -1.691 1.291 0.714 1.387 -0.230 -0.859 0.078

Sum of the work: 1.063 eV. Energy above the relaxed shape: 1.101 eV

**COc1ccc([C@H]2C(=O)NC(=O)[C@H]2C(=O)O)cc1**

atom x y z x0 y0 z0 Fx Fy Fz work
C1 0.446 4.630 -1.202 0.480 4.506 -1.198 3.133 -9.690 0.262 0.655
O2 -0.691 3.802 -0.828 -0.691 3.802 -0.828 -0.291 1.163 -0.051 0.000
C3 -0.586 2.455 -0.704 -0.586 2.455 -0.704 0.479 0.387 -0.156 0.000
C4 0.589 1.735 -0.902 0.589 1.735 -0.902 -0.045 -0.040 0.025 0.000
C5 0.584 0.350 -0.745 0.584 0.350 -0.745 0.034 0.044 -0.019 0.000
C6 -0.576 -0.329 -0.397 -0.576 -0.329 -0.397 0.024 -0.038 0.009 0.000
C7 -0.595 -1.815 -0.168 -0.595 -1.815 -0.168 0.011 0.022 -0.021 0.000
C8 0.383 -2.622 -1.019 0.383 -2.622 -1.019 0.000 0.020 -0.022 0.000
O9 0.680 -2.443 -2.169 0.680 -2.443 -2.169 -0.006 -0.006 0.014 0.000
N10 0.836 -3.670 -0.235 0.836 -3.670 -0.235 -0.022 0.026 0.016 0.000
C11 0.449 -3.614 1.087 0.449 -3.614 1.087 0.028 -0.039 0.014 0.000
O12 0.682 -4.443 1.926 0.682 -4.443 1.926 -0.008 0.016 -0.010 0.000
C13 -0.304 -2.303 1.277 -0.304 -2.303 1.277 -0.004 0.013 0.011 0.000
C14 0.611 -1.338 1.996 0.611 -1.338 1.996 0.000 -0.008 -0.020 0.000
O15 1.785 -1.223 1.766 1.785 -1.223 1.766 0.007 -0.001 0.003 0.000
O16 -0.051 -0.599 2.896 -0.051 -0.599 2.896 -0.018 -0.010 0.010 0.000
C17 -1.748 0.409 -0.208 -1.748 0.409 -0.208 -0.017 0.006 -0.006 0.000
C18 -1.759 1.783 -0.356 -1.759 1.783 -0.356 -0.075 0.041 0.007 0.000
H19 1.269 4.375 -0.457 1.269 4.375 -0.457 -0.898 0.934 -0.736 0.000
H20 0.196 5.552 -1.246 0.196 5.552 -1.246 -1.897 5.998 -0.206 0.000
H21 0.841 4.181 -2.174 0.841 4.181 -2.174 -0.500 1.125 0.892 0.000
H22 1.507 2.227 -1.178 1.507 2.227 -1.178 0.038 0.050 -0.018 0.000
H23 1.504 -0.195 -0.904 1.504 -0.195 -0.904 -0.001 -0.002 0.003 0.000
H24 -1.581 -2.195 -0.445 -1.581 -2.195 -0.445 -0.013 -0.005 0.002 0.000
H25 1.439 -4.392 -0.593 1.439 -4.392 -0.593 0.015 -0.028 -0.010 0.000
H26 -1.204 -2.463 1.862 -1.204 -2.463 1.862 -0.003 0.004 0.005 0.000
H27 0.590 0.018 3.273 0.590 0.018 3.273 0.009 0.012 0.000 0.000
H28 -2.665 -0.102 0.058 -2.665 -0.102 0.058 0.010 0.016 -0.003 0.000
H29 -2.663 2.357 -0.213 -2.663 2.357 -0.213 0.010 -0.009 0.000 0.000

Sum of the work: 0.655 eV. Energy above the relaxed shape: 0.602 eV

**S[C@H]1CC[C@H]1[C@H]1CO1**

atom x y z x0 y0 z0 Fx Fy Fz work
S1 1.800 0.116 1.988 1.854 0.047 1.999 -1.479 0.295 0.295 -0.048
C2 1.477 -0.522 0.327 1.362 -0.623 0.403 -0.422 -3.328 3.400 0.322
C3 0.131 -1.871 0.256 0.271 -1.707 0.324 -0.367 8.762 0.770 0.719
C4 -0.155 -1.027 -0.913 -0.236 -1.045 -0.975 -5.854 2.627 0.672 0.193
C5 0.588 0.250 -0.529 0.558 0.235 -0.620 1.570 0.599 -6.091 0.249
C6 -0.223 1.320 0.152 -0.239 1.335 0.009 7.856 3.194 -9.590 0.647
C7 -1.706 1.823 -0.412 -1.600 1.670 -0.397 4.677 -6.212 -0.159 0.722
O8 -1.195 0.928 0.669 -1.361 0.944 0.814 -11.849 -3.102 8.552 1.579
H9 0.423 0.404 2.321 0.617 0.340 2.422 2.021 -0.491 -0.446 0.189
H10 2.341 -1.113 -0.020 2.291 -0.969 -0.049 -0.305 0.955 -0.182 0.079
H11 -0.470 -1.628 1.061 -0.452 -1.594 1.129 -0.995 -0.337 1.755 0.045
H12 0.643 -2.648 0.172 0.611 -2.739 0.276 3.460 -7.079 -0.567 0.237
H13 0.154 -1.466 -1.736 0.158 -1.521 -1.870 2.224 -1.694 -4.077 0.324
H14 -1.329 -0.880 -1.248 -1.315 -0.942 -1.068 2.385 -0.243 1.214 0.133
H15 1.210 0.592 -1.589 1.163 0.666 -1.419 -1.651 -0.010 2.985 0.292
H16 0.303 2.193 0.387 0.356 2.122 0.461 1.047 1.309 1.242 0.027
H17 -2.179 1.130 -1.033 -2.080 1.100 -1.182 -0.766 0.081 -1.300 0.058
H18 -1.863 2.736 -0.123 -1.961 2.680 -0.256 -1.553 4.673 1.529 -0.156

Sum of the work: 5.610 eV. Energy above the relaxed shape: 5.836 eV